Calculated conformers (gas phase, atoms numbered as in the SMILES, hydrogens last, machine-learned potential, ±0.4 kJ/mol)

COP(=O)(OC)OCC(=O)OCC(N)=O:

conformer	shape	energy above the lowest (kJ/mol)
1	C1-O2-P3-O4 49°; O2-P3-O5-C6 175°; O2-P3-O7-C8 -99°; P3-O7-C8-C9 -79°; O7-C8-C9-O10 172°; hydrogen bond N14-H···O4 1.90 Å	0.00
2	C1-O2-P3-O4 54°; O2-P3-O5-C6 174°; O2-P3-O7-C8 -111°; P3-O7-C8-C9 -69°; O7-C8-C9-O10 -32°; hydrogen bond N14-H···O4 1.96 Å	0.17
3	C1-O2-P3-O4 55°; O2-P3-O5-C6 51°; O2-P3-O7-C8 142°; P3-O7-C8-C9 -69°; O7-C8-C9-O10 -33°; hydrogen bond N14-H···O4 1.96 Å	1.05
4	C1-O2-P3-O4 179°; O2-P3-O5-C6 178°; O2-P3-O7-C8 -101°; P3-O7-C8-C9 -79°; O7-C8-C9-O10 173°; hydrogen bond N14-H···O4 1.91 Å	1.70
5	C1-O2-P3-O4 -46°; O2-P3-O5-C6 -175°; O2-P3-O7-C8 108°; P3-O7-C8-C9 -97°; O7-C8-C9-O10 -168°	15.99

COC(=O)[C@H]1C[C@H](CCCc2ccccc2CCO)[C@@H]2CC[C@H]21:

conformer	shape	energy above the lowest (kJ/mol)
1	C1-O2-C3-O4 -1°; O2-C3-C5-C6 163°; C6-C7-C8-C9 72°; C7-C8-C9-C10 67°; C8-C9-C10-C11 59°	0.00
2	C1-O2-C3-O4 -1°; O2-C3-C5-C6 166°; C6-C7-C8-C9 72°; C7-C8-C9-C10 -180°; C8-C9-C10-C11 -63°	3.23
3	C1-O2-C3-O4 -1°; O2-C3-C5-C6 165°; C6-C7-C8-C9 70°; C7-C8-C9-C10 67°; C8-C9-C10-C11 61°	4.94
4	C1-O2-C3-O4 1°; O2-C3-C5-C6 80°; C6-C7-C8-C9 154°; C7-C8-C9-C10 61°; C8-C9-C10-C11 -180°	6.22
5	C1-O2-C3-O4 0°; O2-C3-C5-C6 171°; C6-C7-C8-C9 66°; C7-C8-C9-C10 65°; C8-C9-C10-C11 -178°	7.75

O=C(Oc1ccncc1)C1NCCN1:

conformer	shape	energy above the lowest (kJ/mol)
1	O1-C2-O3-C4 9°; C2-O3-C4-C5 -129°; O1-C2-C10-N11 -94°; hydrogen bond N14-H···O1 2.23 Å	0.00
2	O1-C2-O3-C4 -2°; C2-O3-C4-C5 -118°; O1-C2-C10-N11 100°; hydrogen bond N14-H···O1 2.19 Å	0.92
3	O1-C2-O3-C4 -7°; C2-O3-C4-C5 135°; O1-C2-C10-N11 -8°	5.41
4	O1-C2-O3-C4 -1°; C2-O3-C4-C5 122°; O1-C2-C10-N11 -62°	5.55
5	O1-C2-O3-C4 -2°; C2-O3-C4-C5 -127°; O1-C2-C10-N11 -4°	6.65